Bonds broken and formed (computed, gas phase, 298.15 K, bond dissociation enthalpies in kJ/mol, from a machine-learned potential, ±2 kJ/mol):

CC(C)(C)CC(O)C[N+](=O)[O-] + hydrogen chloride, Cl -> O=[N+]([O-])CC(O)Cl + neopentane, CC(C)(C)C; broken C-C in CC(C)(C)CC(O)C[N+](=O)[O-] 354.7, Cl-H in hydrogen chloride, Cl 431.1; formed C-Cl in O=[N+]([O-])CC(O)Cl 335.8, C-H in neopentane, CC(C)(C)C 428.9; ΔH 785.8 - 764.7 = 21.1 kJ/mol

COC(=O)c1cc(O)cc(S(C)(=O)=O)c1 + hydrogen chloride, Cl -> COC(=O)c1cc(O)cc(S(=O)(=O)CCl)c1 + hydrogen, [H][H]; broken C-H in COC(=O)c1cc(O)cc(S(C)(=O)=O)c1 436.8, Cl-H in hydrogen chloride, Cl 431.1; formed C-Cl in COC(=O)c1cc(O)cc(S(=O)(=O)CCl)c1 344.0, H-H in hydrogen, [H][H] 435.4; ΔH 867.9 - 779.4 = 88.5 kJ/mol